**Computed geometry of CC(C)OB(O)c1ccc([C@H](O)c2nnon2)s1, C9H12BN3O4S (gas phase, Å, at the energy minimum)**

Rotational constants (GHz): 0.687, 0.187, 0.161

30
CC(C)OB(O)c1ccc([C@H](O)c2nnon2)s1 C9H12BN3O4S
N 0.5693 4.8169 -1.9232
C -2.2695 1.4566 -1.4857
C 0.6686 3.5602 -2.2226
C 0.5968 -2.4914 2.2972
C -0.4328 2.6981 -2.7599
H 0.6127 1.3641 -3.7106
C 0.5581 -3.8541 1.6325
H 2.2767 -2.8896 3.5781
H -0.4286 -4.0686 1.2233
B -1.0248 -1.1581 1.0333
C 1.9687 -2.1534 2.8370
N 1.9483 3.0862 -2.0017
C -1.2443 -0.0519 -0.0326
H -1.9635 -2.4034 2.2333
N 2.6319 4.0420 -1.5651
C -0.9503 1.7330 -1.7349
O 0.2579 -1.4832 1.3436
H 0.8128 -4.6344 2.3486
H 1.9647 -1.1692 3.2998
O -0.0013 2.0645 -3.9511
S 0.0826 0.7501 -0.7748
H -3.0799 1.9635 -1.9885
H 2.6924 -2.1504 2.0233
H -3.3901 0.0755 -0.1706
H -1.2501 3.3562 -3.0478
O 1.8106 5.1613 -1.4918
H 1.2781 -3.8815 0.8156
C -2.4340 0.4410 -0.5139
O -2.1400 -1.7216 1.5844
H -0.1212 -2.4585 3.1251